# Tautomeric equilibria (calculated, gas phase, 298.15 K, ±0.4 kcal/mol)

tautomer A	tautomer B	ΔH (A to B) (kcal/mol)	ΔG (A to B) (kcal/mol)
O=[N+]([O-])CC=NCBr	[O-][N+](O)=C=CNCBr	36.0	35.5
O=[N+]([O-])CC=NCBr	O=[N+]([O-])C=CNCBr	-8.0	-7.2
O=[N+]([O-])CC=NCBr	[O-][N+](O)=CC=NCBr	5.9	6.2
C=Cc1cncc(O)c1	C=CC1=CN=CC(=O)C1	18.0	17.7